Relaxed molecules: computed positions (Å); atoms in no particular order

27
C11H11F3OS
C 1.097 -1.361 1.314
H -2.803 0.571 -0.404
H -0.180 3.086 1.856
H 0.120 -1.408 -2.944
H 1.586 -0.360 -1.439
O 0.957 -2.318 -1.282
C 2.266 -1.210 0.376
F -3.433 3.142 1.525
C 0.132 -0.214 1.114
H -0.216 -3.141 -2.707
C -1.584 1.942 0.704
C -1.897 0.699 0.170
H 0.594 -2.303 1.099
F -3.224 2.998 -0.611
H 1.379 -2.617 -3.290
H 1.347 1.172 2.210
C -1.038 -0.375 0.374
C -0.419 2.116 1.445
H 1.468 -1.372 2.336
H -1.268 -1.343 -0.049
H 2.861 -1.577 -1.645
F -1.899 4.267 0.520
C 0.434 1.040 1.644
C 0.543 -2.368 -2.631
C 1.950 -1.338 -1.090
S 3.758 -0.821 0.874
C -2.533 3.089 0.530

SMILES: COCC(=S)Cc1ccc(C(F)(F)F)cc1

---

32
C13H15F3O
H -1.435 -0.442 0.852
C 2.955 2.089 0.277
H -1.492 -0.949 -2.942
H -3.356 -1.930 0.816
C -3.057 -2.279 -0.173
H 3.606 2.851 -0.124
C 1.282 0.132 1.334
C 0.981 0.710 0.101
F 5.584 1.386 1.677
C -1.119 -0.764 -0.146
C -0.228 0.324 -0.705
H 1.579 2.132 -1.374
H -2.406 -3.146 -0.047
H -3.953 -2.605 -0.701
H -1.251 -2.548 -2.223
H -2.836 -2.093 -2.848
C 1.827 1.692 -0.419
F 4.479 1.546 3.516
C -2.353 -1.171 -0.959
H -2.868 0.807 -1.698
H -4.223 -0.324 -1.623
F 4.653 3.249 2.208
C 3.245 1.504 1.509
O -0.444 0.882 -1.760
H -0.487 -1.644 0.017
C 2.415 0.527 2.039
H 0.641 -0.627 1.756
C 4.490 1.922 2.234
C -3.315 0.006 -1.117
C -1.953 -1.718 -2.328
H 2.645 0.080 2.994
H -3.603 0.402 -0.141

SMILES: CC(C)(C)CC(=O)c1ccc(C(F)(F)F)cc1